Computed isomers (isolated molecules, 298.15 K):

C14H23N2O4PS2 (±0.3 kcal/mol):

isomer: relative enthalpy (kcal/mol)
CCC[P@@](C)c1ccc(OC(=O)[C@H]2CSC[C@H](S(N)(=O)=O)C2)[nH]1: 2.5
CCC[P@@](C)c1ccc(OC(=O)[C@@H]2CSC[C@H](S(N)(=O)=O)C2)[nH]1: 0.1
CCC[P@@](C)c1ccc(OC(=O)[C@H]2CSC[C@@H](S(N)(=O)=O)C2)[nH]1: 0.0

C10H10N2O4 (±0.3 kcal/mol):

O=C(O)CC/N=C\c1ccc([N+](=O)[O-])cc1: 6.3
O=C(O)CC/N=C/c1ccc([N+](=O)[O-])cc1: 0.0

C10H17ClF2N2 (±0.2 kcal/mol):

FC(F)N1CCC[C@@H](Cl)[C@H]2CCN[C@H]2C1: 4.8
FC(F)N1CCC[C@@H](Cl)[C@@H]2CCN[C@@H]2C1: 1.7
FC(F)N1CCC[C@@H](Cl)[C@H]2CCN[C@@H]2C1: 1.2
FC(F)N1CCC[C@@H](Cl)[C@@H]2CCN[C@H]2C1: 0.0

C14H10FNO2 (±0.8 kcal/mol):

O=[N+]([O-])c1cccc(/C=C/c2ccc(F)cc2)c1: 67.0
O=[N+]([O-])c1ccc(/C=C/c2ccc(F)cc2)cc1: 66.8
O=C(CC(=O)c1ccc(F)cc1)c1ccncc1: 5.5
Nc1ccc(C(=O)C(=O)c2ccc(F)cc2)cc1: 0.0

C6H12N2OS (±0.2 kcal/mol):

CSC/C=N\CNC(C)=O: 3.9
CSC/C=N/CNC(C)=O: 0.0

C6H7BrO2 (±0.4 kcal/mol):

C=CO[C@@H](Br)/C=C/C=O: 22.5
O=C(O)C[C@@H]1[C@H]2[C@@H](Br)[C@@H]12: 17.0
C#C[C@@H](Br)CCC(=O)O: 6.7
C=CCC(=O)C(=O)CBr: 6.2
O=CCC(=O)/C=C/CBr: 3.5
O=C(O)C[C@@H]1C=C(Br)C1: 0.0

C12H11NO2 (±0.7 kcal/mol):

C#C[C@@H]1C(=O)N[C@H]1c1ccc(OC)cc1: 59.1
C#CC[C@@H]1NC(=O)[C@@H]1Oc1ccccc1: 58.8
C#CC[C@@H]1C(=O)N[C@H]1Oc1ccccc1: 54.0
CC#C[C@@H]1C(=O)N[C@H]1Oc1ccccc1: 51.0
C#CCC(=O)CC(=O)c1ccc(N)cc1: 40.0
C=C/C=C(/C(=O)C(C)=O)c1ccncc1: 35.4
C=C/C=C(/C=O)C(=O)c1ccc(N)cc1: 27.4
Cc1ccc(C(=O)CCC(=O)C#N)cc1: 12.6
Cc1ccc(C(=O)CC(=O)CC#N)cc1: 7.3
CCC(=O)CC(=O)c1ccc(C#N)cc1: 7.0
N#C[C@@H]1C[C@@H](Cc2ccccc2)C(=O)O1: 2.9
N#C[C@@H]1C[C@@H](Cc2ccccc2)OC1=O: 0.0

C6H6O5 (±0.5 kcal/mol):

O=C(O)CC(=O)C(=O)[C@@H]1CO1: 38.0
O=CC(=O)/C=C\[C@@H](O)C(=O)O: 26.3
CC(=O)OC(=O)C(=O)C(C)=O: 13.0
O=C[C@@H]1C[C@@H](C(=O)O)OC1=O: 0.0